**Bond dissociation enthalpies (calculated, isolated molecules, 298.15 K, from a machine-learned potential, ±0.02 eV)**

**CC(=O)OCC(O)c1ccc(Cl)cc1**

bond	radicals formed	bond dissociation enthalpy (eV)
C-H	CC(=O)OCC(O)c1c[c]c(Cl)cc1 + [H]	4.963
C-H	CC(=O)OCC(O)c1[c]cc(Cl)cc1 + [H]	4.873
O-H	CC(=O)OCC([O])c1ccc(Cl)cc1 + [H]	4.653
C-H	CC(=O)O[CH]C(O)c1ccc(Cl)cc1 + [H]	4.344
C-O	C[C]=O + [O]CC(O)c1ccc(Cl)cc1	4.318
C-H	[CH2]C(=O)OCC(O)c1ccc(Cl)cc1 + [H]	4.294
C-Cl	CC(=O)OCC(O)c1cc[c]cc1 + [Cl]	4.215
C-C	CC(=O)OC[CH]O + Clc1cc[c]cc1	4.165
C-C	[CH3] + O=[C]OCC(O)c1ccc(Cl)cc1	4.121
C-O	CC([O])=O + [CH2]C(O)c1ccc(Cl)cc1	3.942
C-O	CC(=O)OC[CH]c1ccc(Cl)cc1 + [OH]	3.688
C-H	CC(=O)OC[C](O)c1ccc(Cl)cc1 + [H]	3.499
C-C	[CH2]OC(C)=O + O[CH]c1ccc(Cl)cc1	3.262

**CC(=O)OCC(O)c1ccncc1**

bond	radicals formed	bond dissociation enthalpy (eV)
C-H	CC(=O)OCC(O)c1[c]cncc1 + [H]	4.878
O-H	CC(=O)OCC([O])c1ccncc1 + [H]	4.665
C-H	CC(=O)OCC(O)c1c[c]ncc1 + [H]	4.658
C-H	CC(=O)O[CH]C(O)c1ccncc1 + [H]	4.340
C-O	C[C]=O + [O]CC(O)c1ccncc1	4.320
C-H	[CH2]C(=O)OCC(O)c1ccncc1 + [H]	4.273
C-C	[CH3] + O=[C]OCC(O)c1ccncc1	4.129
C-C	CC(=O)OC[CH]O + [c]1ccncc1	4.115
C-O	CC([O])=O + [CH2]C(O)c1ccncc1	3.938
C-O	CC(=O)OC[CH]c1ccncc1 + [OH]	3.714
C-H	CC(=O)OC[C](O)c1ccncc1 + [H]	3.490
C-C	[CH2]OC(C)=O + O[CH]c1ccncc1	3.258

**CC(C)(C)C(O)CC1CCC1**

bond	radicals formed	bond dissociation enthalpy (eV)
O-H	CC(C)(C)C([O])CC1CCC1 + [H]	4.554
C-H	[CH2]C(C)(C)C(O)CC1CCC1 + [H]	4.426
C-H	CC(C)(C)C(O)CC1[CH]CC1 + [H]	4.351
C-H	CC(C)(C)C(O)CC1C[CH]C1 + [H]	4.336
C-H	CC(C)(C)C(O)[CH]C1CCC1 + [H]	4.223
C-H	CC(C)(C)C(O)C[C]1CCC1 + [H]	4.221
C-O	CC(C)(C)[CH]CC1CCC1 + [OH]	4.140
C-H	CC(C)(C)[C](O)CC1CCC1 + [H]	4.095
C-C	[CH2]C(O)C(C)(C)C + [CH]1CCC1	3.899
C-C	[CH3] + C[C](C)C(O)CC1CCC1	3.729
C-C	CC(C)(C)[CH]O + [CH2]C1CCC1	3.681
C-C	C[C](C)C + O[CH]CC1CCC1	3.593

**CC(C)(C)C(O)CCO**

bond	radicals formed	bond dissociation enthalpy (eV)
O-H	CC(C)(C)C(O)CC[O] + [H]	4.580
O-H	CC(C)(C)C([O])CCO + [H]	4.579
C-H	[CH2]C(C)(C)C(O)CCO + [H]	4.423
C-H	CC(C)(C)C(O)[CH]CO + [H]	4.353
C-O	CC(C)(C)[CH]CCO + [OH]	4.200
C-H	CC(C)(C)C(O)C[CH]O + [H]	4.142
C-O	[CH2]CC(O)C(C)(C)C + [OH]	4.141
C-H	CC(C)(C)[C](O)CCO + [H]	4.036
C-C	[CH2]C(O)C(C)(C)C + [CH2]O	3.815
C-C	CC(C)(C)[CH]O + [CH2]CO	3.809
C-C	[CH3] + C[C](C)C(O)CCO	3.785
C-C	C[C](C)C + O[CH]CCO	3.536

**CC(C)(C)C(O)COC(F)(F)F**

bond	radicals formed	bond dissociation enthalpy (eV)
C-F	CC(C)(C)C(O)CO[C](F)F + [F]	5.559
O-H	CC(C)(C)C([O])COC(F)(F)F + [H]	4.687
C-O	CC(C)(C)C(O)C[O] + F[C](F)F	4.538
C-H	[CH2]C(C)(C)C(O)COC(F)(F)F + [H]	4.446
C-H	CC(C)(C)C(O)[CH]OC(F)(F)F + [H]	4.330
C-O	[CH2]C(O)C(C)(C)C + [O]C(F)(F)F	4.316
C-O	CC(C)(C)[CH]COC(F)(F)F + [OH]	4.182
C-H	CC(C)(C)[C](O)COC(F)(F)F + [H]	4.116
C-C	CC(C)(C)[CH]O + [CH2]OC(F)(F)F	3.818
C-C	[CH3] + C[C](C)C(O)COC(F)(F)F	3.781
C-C	C[C](C)C + O[CH]COC(F)(F)F	3.643

**CC(C)(C)CC(O)Br**

bond	radicals formed	bond dissociation enthalpy (eV)
O-H	CC(C)(C)CC([O])Br + [H]	4.542
C-H	[CH2]C(C)(C)CC(O)Br + [H]	4.454
C-H	CC(C)(C)[CH]C(O)Br + [H]	4.210
C-O	CC(C)(C)C[CH]Br + [OH]	4.119
C-H	CC(C)(C)C[C](O)Br + [H]	4.104
C-C	[CH2]C(C)(C)C + O[CH]Br	3.798
C-C	[CH3] + C[C](C)CC(O)Br	3.706
C-C	C[C](C)C + [CH2]C(O)Br	3.627
C-Br	CC(C)(C)C[CH]O + [Br]	2.980